Geometry (computed, gas phase, Å, at the energy minimum):

31
C16H13NO
C -3.92 -0.94 1.85
H -4.85 0.98 1.57
C 3.21 -0.18 -1.72
C 3.97 0.61 -2.57
C -0.27 -1.37 1.24
C 1.91 -1.50 0.74
O -4.13 -1.80 2.69
H -1.77 -2.34 2.46
H 2.59 3.62 -1.89
H -0.82 1.25 -0.88
C 2.22 0.39 -0.92
H 3.37 -1.25 -1.70
C 3.75 1.98 -2.64
H 2.91 -1.88 0.81
N 0.90 -2.05 1.48
C 1.43 -0.45 -0.00
H 4.73 0.16 -3.19
H -5.15 -0.17 0.27
H -3.08 0.92 0.01
C -1.01 0.48 -0.14
H 4.34 2.60 -3.31
H 1.26 2.22 -0.35
C 2.01 1.77 -0.99
C -2.55 -0.73 1.30
C 0.03 -0.35 0.30
C -2.28 0.28 0.36
C -5.05 -0.07 1.35
H 1.00 -2.82 2.12
H -5.97 -0.38 1.84
C -1.54 -1.57 1.75
C 2.76 2.56 -1.85
SMILES: CC(=O)c1ccc2c(-c3ccccc3)c[nH]c2c1